**Calculated conformers (gas phase, atoms numbered as in the SMILES, hydrogens last, ±0.4 kJ/mol)**

C=C/C=C(/C=O)C(=O)F

{"conformer": "1", "shape": "C1-C2-C3-C4 -180°; C3-C4-C5-O6 0°; C3-C4-C7-O8 0°", "delta_e_kj_per_mol": 0.00}
{"conformer": "2", "shape": "C1-C2-C3-C4 180°; C3-C4-C5-O6 179°; C3-C4-C7-O8 -3°", "delta_e_kj_per_mol": 10.60}
{"conformer": "3", "shape": "C1-C2-C3-C4 -179°; C3-C4-C5-O6 -179°; C3-C4-C7-O8 -179°", "delta_e_kj_per_mol": 16.02}
{"conformer": "4", "shape": "C1-C2-C3-C4 39°; C3-C4-C5-O6 -4°; C3-C4-C7-O8 -152°", "delta_e_kj_per_mol": 23.40}
{"conformer": "5", "shape": "C1-C2-C3-C4 36°; C3-C4-C5-O6 6°; C3-C4-C7-O8 -30°", "delta_e_kj_per_mol": 24.36}

C=C/C=C(\C=O)C(=O)F

{"conformer": "1", "shape": "C1-C2-C3-C4 180°; C3-C4-C5-O6 1°; C3-C4-C7-O8 179°", "delta_e_kj_per_mol": 0.00}
{"conformer": "2", "shape": "C1-C2-C3-C4 -180°; C3-C4-C5-O6 -1°; C3-C4-C7-O8 0°", "delta_e_kj_per_mol": 3.67}
{"conformer": "3", "shape": "C1-C2-C3-C4 -180°; C3-C4-C5-O6 178°; C3-C4-C7-O8 0°", "delta_e_kj_per_mol": 18.31}
{"conformer": "4", "shape": "C1-C2-C3-C4 40°; C3-C4-C5-O6 -149°; C3-C4-C7-O8 -163°", "delta_e_kj_per_mol": 28.79}

CC(=O)NCNS(=O)(=O)c1cccc(S)c1

{"conformer": "1", "shape": "C1-C2-N4-C5 171°; C2-N4-C5-N6 -58°; N4-C5-N6-S7 -71°; C5-N6-S7-O8 -41°; N6-S7-C10-C11 73°", "delta_e_kj_per_mol": 0.00}
{"conformer": "2", "shape": "C1-C2-N4-C5 -175°; C2-N4-C5-N6 58°; N4-C5-N6-S7 70°; C5-N6-S7-O8 173°; N6-S7-C10-C11 -73°", "delta_e_kj_per_mol": 0.85}
{"conformer": "3", "shape": "C1-C2-N4-C5 -172°; C2-N4-C5-N6 67°; N4-C5-N6-S7 73°; C5-N6-S7-O8 -22°; N6-S7-C10-C11 69°", "delta_e_kj_per_mol": 5.92}
{"conformer": "4", "shape": "C1-C2-N4-C5 -178°; C2-N4-C5-N6 66°; N4-C5-N6-S7 159°; C5-N6-S7-O8 -50°; N6-S7-C10-C11 82°", "delta_e_kj_per_mol": 13.10}
{"conformer": "5", "shape": "C1-C2-N4-C5 -176°; C2-N4-C5-N6 66°; N4-C5-N6-S7 151°; C5-N6-S7-O8 -48°; N6-S7-C10-C11 -91°", "delta_e_kj_per_mol": 13.78}